Conformers (calculated, gas phase, atoms numbered as in the SMILES, hydrogens last, ±0.004 eV)

**C#C[C@@H]1[C@@H](S(N)(=O)=O)[C@@H](SC)[C@](C)(NO)[C@@](C)(C(F)(F)F)[C@H]1C**

| conformer | shape | relative energy (eV) |
| --- | --- | --- |
| 1 | C3-C4-S5-N6 37°; C4-S5-N6-H27 58°; C4-C9-S10-C11 -121°; C9-C12-N14-O15 44°; C12-N14-O15-H37 125°; C2 on C3 equatorial; S5 on C4 equatorial; S10 on C9 axial; C13 on C12 equatorial; N14 on C12 axial; C17 on C16 equatorial; C18 on C16 axial; C23 on C22 equatorial | 0.000 |
| 2 | C3-C4-S5-N6 38°; C4-S5-N6-H27 91°; C4-C9-S10-C11 -123°; C9-C12-N14-O15 45°; C12-N14-O15-H37 124°; C2 on C3 equatorial; S5 on C4 equatorial; S10 on C9 axial; C13 on C12 equatorial; N14 on C12 axial; C17 on C16 equatorial; C18 on C16 axial; C23 on C22 equatorial | 0.061 |
| 3 | C3-C4-S5-N6 36°; C4-S5-N6-H27 94°; C4-C9-S10-C11 -125°; C9-C12-N14-O15 -80°; C12-N14-O15-H37 132°; C2 on C3 equatorial; S5 on C4 equatorial; S10 on C9 axial; C13 on C12 equatorial; N14 on C12 axial; C17 on C16 equatorial; C18 on C16 axial; C23 on C22 equatorial | 0.111 |
| 4 | C3-C4-S5-N6 -85°; C4-S5-N6-H27 -70°; C4-C9-S10-C11 -120°; C9-C12-N14-O15 157°; C12-N14-O15-H37 -117°; C2 on C3 equatorial; S5 on C4 equatorial; S10 on C9 axial; C13 on C12 equatorial; N14 on C12 axial; C17 on C16 equatorial; C18 on C16 axial; C23 on C22 equatorial | 0.137 |
| 5 | C3-C4-S5-N6 -88°; C4-S5-N6-H27 94°; C4-C9-S10-C11 -122°; C9-C12-N14-O15 -81°; C12-N14-O15-H37 132°; C2 on C3 equatorial; S5 on C4 equatorial; S10 on C9 axial; C13 on C12 equatorial; N14 on C12 axial; C17 on C16 equatorial; C18 on C16 axial; C23 on C22 equatorial | 0.145 |

**C#C[C@@H]1[C@@H](S(N)(=O)=O)[C@@H](SC)[C@](C)(NO)[C@](C)(C(F)(F)F)[C@@H]1C**

| conformer | shape | relative energy (eV) |
| --- | --- | --- |
| 1 | C3-C4-S5-N6 -75°; C4-S5-N6-H27 -69°; C4-C9-S10-C11 -98°; C9-C12-N14-O15 149°; C12-N14-O15-H37 114°; C2 on C3 equatorial; S5 on C4 equatorial; S10 on C9 axial; C13 on C12 equatorial; N14 on C12 axial; C17 on C16 axial; C18 on C16 equatorial; C23 on C22 axial | 0.000 |
| 2 | C3-C4-S5-N6 -72°; C4-S5-N6-H27 -100°; C4-C9-S10-C11 -117°; C9-C12-N14-O15 45°; C12-N14-O15-H37 124° | 0.011 |
| 3 | C3-C4-S5-N6 36°; C4-S5-N6-H27 97°; C4-C9-S10-C11 -124°; C9-C12-N14-O15 46°; C12-N14-O15-H37 124°; C2 on C3 equatorial; S5 on C4 equatorial; S10 on C9 axial; C13 on C12 equatorial; N14 on C12 axial; C17 on C16 axial; C18 on C16 equatorial; C23 on C22 axial | 0.014 |
| 4 | C3-C4-S5-N6 -152°; C4-S5-N6-H27 -96°; C4-C9-S10-C11 -75°; C9-C12-N14-O15 167°; C12-N14-O15-H37 118°; C2 on C3 axial; S5 on C4 axial; S10 on C9 equatorial; C13 on C12 axial; N14 on C12 equatorial; C17 on C16 equatorial; C18 on C16 axial; C23 on C22 equatorial | 0.052 |
| 5 | C3-C4-S5-N6 -85°; C4-S5-N6-H27 98°; C4-C9-S10-C11 -119°; C9-C12-N14-O15 -63°; C12-N14-O15-H37 126°; C2 on C3 equatorial; S5 on C4 equatorial; S10 on C9 axial; C13 on C12 equatorial; N14 on C12 axial; C17 on C16 axial; C18 on C16 equatorial; C23 on C22 axial | 0.132 |

**C#C[C@@H]1[C@@H](C)[C@@H](NC(C)=O)C[C@@H](C=C)C[C@@]1(OC(F)(F)F)[N+](=O)[O-]**

| conformer | shape | relative energy (eV) |
| --- | --- | --- |
| 1 | C4-C6-N7-C8 -102°; C6-N7-C8-C9 -179°; C11-C12-C13-C14 12°; C15-C16-O17-C18 32°; C16-O17-C18-F19 166° | 0.000 |
| 2 | C4-C6-N7-C8 -143°; C6-N7-C8-C9 -177°; C11-C12-C13-C14 -124°; C15-C16-O17-C18 31°; C16-O17-C18-F19 166° | 0.010 |
| 3 | C4-C6-N7-C8 -159°; C6-N7-C8-C9 -177°; C11-C12-C13-C14 122°; C15-C16-O17-C18 45°; C16-O17-C18-F19 137° | 0.035 |
| 4 | C4-C6-N7-C8 -78°; C6-N7-C8-C9 179°; C11-C12-C13-C14 -120°; C15-C16-O17-C18 45°; C16-O17-C18-F19 -105° | 0.041 |
| 5 | C4-C6-N7-C8 -156°; C6-N7-C8-C9 -179°; C11-C12-C13-C14 -116°; C15-C16-O17-C18 -178°; C16-O17-C18-F19 -43° | 0.109 |